# Enthalpies of isomers of C5H9NOS2 (computed, isolated molecules, 298.15 K, ±1.7 kJ/mol)

{"isomer": "C[S@](=O)CSCCC#N", "delta_h_relative_to_the_lowest_isomer_listed_kj_per_mol": 85.2}
{"isomer": "N#CCSSCCCO", "delta_h_relative_to_the_lowest_isomer_listed_kj_per_mol": 21.2}
{"isomer": "CS[C@H]1CC(=O)N(S)C1", "delta_h_relative_to_the_lowest_isomer_listed_kj_per_mol": 0.0}